# Computed bonds broken and formed (isolated molecules, 298.15 K, bond dissociation enthalpies in kcal/mol, ±0.5 kcal/mol)

OCN1CCOCC1 + ClCl (chlorine) -> OCN1CCOC(Cl)C1 + Cl (hydrogen chloride): ΔH -32.7 kcal/mol
  broken: C-H in OCN1CCOCC1 97.0, Cl-Cl in ClCl (chlorine) 57.8
  formed: C-Cl in OCN1CCOC(Cl)C1 84.5, H-Cl in Cl (hydrogen chloride) 103.0

ON1CCOC(Br)C1 + Cl (hydrogen chloride) -> ON1CC(Cl)OC(Br)C1 + [H][H] (hydrogen): ΔH 12.8 kcal/mol
  broken: C-H in ON1CCOC(Br)C1 98.5, Cl-H in Cl (hydrogen chloride) 103.0
  formed: C-Cl in ON1CC(Cl)OC(Br)C1 84.6, H-H in [H][H] (hydrogen) 104.1